# Computed conformers (gas phase, atoms numbered as in the SMILES, hydrogens last, ±0.004 eV)

## COC[C@@H]1CC[C@@H](SC)C1=O

{"conformer": "1", "shape": "C1-O2-C3-C4 176°; O2-C3-C4-C5 53°; C6-C7-S8-C9 179°", "relative_energy_ev": 0.000}
{"conformer": "2", "shape": "C1-O2-C3-C4 173°; O2-C3-C4-C5 55°; C6-C7-S8-C9 -170°", "relative_energy_ev": 0.078}
{"conformer": "3", "shape": "C1-O2-C3-C4 -72°; O2-C3-C4-C5 -61°; C6-C7-S8-C9 179°", "relative_energy_ev": 0.086}
{"conformer": "4", "shape": "C1-O2-C3-C4 -179°; O2-C3-C4-C5 -63°; C6-C7-S8-C9 -174°", "relative_energy_ev": 0.090}
{"conformer": "5", "shape": "C1-O2-C3-C4 173°; O2-C3-C4-C5 55°; C6-C7-S8-C9 74°", "relative_energy_ev": 0.107}

## COC[C@@H]1CC[C@H](SC)C1=O

{"conformer": "1", "shape": "C1-O2-C3-C4 180°; O2-C3-C4-C5 -66°; C6-C7-S8-C9 179°", "relative_energy_ev": 0.000}
{"conformer": "2", "shape": "C1-O2-C3-C4 176°; O2-C3-C4-C5 55°; C6-C7-S8-C9 -175°", "relative_energy_ev": 0.034}
{"conformer": "3", "shape": "C1-O2-C3-C4 93°; O2-C3-C4-C5 48°; C6-C7-S8-C9 179°", "relative_energy_ev": 0.070}
{"conformer": "4", "shape": "C1-O2-C3-C4 174°; O2-C3-C4-C5 54°; C6-C7-S8-C9 -72°", "relative_energy_ev": 0.074}

## COC[C@@H]1CC[C@@H]([Si](C)(C)C)C1=O

{"conformer": "1", "shape": "C1-O2-C3-C4 172°; O2-C3-C4-C5 54°; C6-C7-Si8-C9 -48°", "relative_energy_ev": 0.000}
{"conformer": "2", "shape": "C1-O2-C3-C4 180°; O2-C3-C4-C5 -65°; C6-C7-Si8-C9 69°", "relative_energy_ev": 0.000}
{"conformer": "3", "shape": "C1-O2-C3-C4 176°; O2-C3-C4-C5 54°; C6-C7-Si8-C9 64°", "relative_energy_ev": 0.001}
{"conformer": "4", "shape": "C1-O2-C3-C4 179°; O2-C3-C4-C5 -66°; C6-C7-Si8-C9 -178°", "relative_energy_ev": 0.036}
{"conformer": "5", "shape": "C1-O2-C3-C4 -72°; O2-C3-C4-C5 -61°; C6-C7-Si8-C9 -179°", "relative_energy_ev": 0.063}

## COC[C@@H]1CC[C@H]([Si](C)(C)C)C1=O

{"conformer": "1", "shape": "C1-O2-C3-C4 174°; O2-C3-C4-C5 54°; C6-C7-Si8-C9 69°", "relative_energy_ev": 0.000}
{"conformer": "2", "shape": "C1-O2-C3-C4 174°; O2-C3-C4-C5 54°; C6-C7-Si8-C9 -72°", "relative_energy_ev": 0.041}
{"conformer": "3", "shape": "C1-O2-C3-C4 -178°; O2-C3-C4-C5 -64°; C6-C7-Si8-C9 177°", "relative_energy_ev": 0.043}
{"conformer": "4", "shape": "C1-O2-C3-C4 -179°; O2-C3-C4-C5 -66°; C6-C7-Si8-C9 -70°", "relative_energy_ev": 0.085}

## COC[C@@H]1CC[C@H](c2ccc(N)cc2)C1=O

{"conformer": "1", "shape": "C1-O2-C3-C4 175°; O2-C3-C4-C5 55°; C6-C7-C8-C9 112°; C10-C11-N12-H30 -156°", "relative_energy_ev": 0.000}
{"conformer": "2", "shape": "C1-O2-C3-C4 180°; O2-C3-C4-C5 -65°; C6-C7-C8-C9 1°; C10-C11-N12-H30 -26°", "relative_energy_ev": 0.039}
{"conformer": "3", "shape": "C1-O2-C3-C4 -179°; O2-C3-C4-C5 -65°; C6-C7-C8-C9 -5°; C10-C11-N12-H30 -156°", "relative_energy_ev": 0.040}
{"conformer": "4", "shape": "C1-O2-C3-C4 171°; O2-C3-C4-C5 54°; C6-C7-C8-C9 -9°; C10-C11-N12-H30 -27°", "relative_energy_ev": 0.041}
{"conformer": "5", "shape": "C1-O2-C3-C4 -180°; O2-C3-C4-C5 -67°; C6-C7-C8-C9 179°; C10-C11-N12-H30 156°", "relative_energy_ev": 0.064}

## COC[C@@H]1CC[C@@H](c2ccccc2)C1=O

{"conformer": "1", "shape": "C1-O2-C3-C4 173°; O2-C3-C4-C5 56°; C6-C7-C8-C9 2°", "relative_energy_ev": 0.000}
{"conformer": "2", "shape": "C1-O2-C3-C4 175°; O2-C3-C4-C5 53°; C6-C7-C8-C9 176°", "relative_energy_ev": 0.025}
{"conformer": "3", "shape": "C1-O2-C3-C4 175°; O2-C3-C4-C5 54°; C6-C7-C8-C9 6°", "relative_energy_ev": 0.025}
{"conformer": "4", "shape": "C1-O2-C3-C4 -179°; O2-C3-C4-C5 -65°; C6-C7-C8-C9 -1°", "relative_energy_ev": 0.031}